Computed bond lengths and angles (gas phase, atoms numbered as in the SMILES, hydrogens last):

CC(C)NN[C@H]1C[C@H](Br)CC[C@H](C(=O)Cc2cscn2)N1

bond	length (Å)
C1-C2	1.524
C2-C3	1.519
C2-N4	1.464
N4-N5	1.431
N5-C6	1.454
C6-C7	1.526
C7-C8	1.521
C8-Br9	1.974
C8-C10	1.519
C10-C11	1.521
C11-C12	1.521
C12-C13	1.524
C13=O14	1.211
C13-C15	1.523
C15-C16	1.500
C16:C17	1.365
C17:S18	1.708
S18:C19	1.713
C19:N20	1.304
C12-N21	1.463
N21-C6	1.464
N20:C16	1.376

angle	value (degrees)
C1-C2-C3	111.1
C1-C2-N4	113.1
C3-C2-N4	107.5
C2-N4-N5	110.8
N4-N5-C6	111.0
N5-C6-C7	107.9
N5-C6-N21	113.6
C7-C6-N21	116.2
C6-C7-C8	117.5
C7-C8-Br9	111.1
C7-C8-C10	116.0
Br9-C8-C10	110.2
C8-C10-C11	117.2
C10-C11-C12	113.3

CC(C)NN[C@H]1C[C@H](Br)CC[C@@H](C(=O)Cc2cscn2)N1

bond	length (Å)
C1-C2	1.520
C2-C3	1.518
C2-N4	1.466
N4-N5	1.446
N5-C6	1.452
C6-C7	1.519
C7-C8	1.520
C8-Br9	1.971
C8-C10	1.523
C10-C11	1.528
C11-C12	1.535
C12-C13	1.518
C13=O14	1.211
C13-C15	1.522
C15-C16	1.499
C16:C17	1.366
C17:S18	1.708
S18:C19	1.716
C19:N20	1.301
C12-N21	1.452
N21-C6	1.460
N20:C16	1.376

angle	value (degrees)
C1-C2-C3	110.8
C1-C2-N4	111.2
C3-C2-N4	107.5
C2-N4-N5	112.5
N4-N5-C6	110.6
N5-C6-C7	106.8
N5-C6-N21	111.8
C7-C6-N21	111.7
C6-C7-C8	117.8
C7-C8-Br9	111.0
C7-C8-C10	115.9
Br9-C8-C10	111.2
C8-C10-C11	118.1
C10-C11-C12	113.9

CC(C)NN[C@H]1C[C@@H](Br)CC[C@@H](C(=O)Cc2cscn2)N1

bond	length (Å)
C1-C2	1.524
C2-C3	1.518
C2-N4	1.473
N4-N5	1.454
N5-C6	1.456
C6-C7	1.534
C7-C8	1.525
C8-Br9	1.970
C8-C10	1.522
C10-C11	1.526
C11-C12	1.542
C12-C13	1.526
C13=O14	1.210
C13-C15	1.524
C15-C16	1.501
C16:C17	1.366
C17:S18	1.708
S18:C19	1.713
C19:N20	1.303
C12-N21	1.455
N21-C6	1.454
N20:C16	1.377

angle	value (degrees)
C1-C2-C3	111.5
C1-C2-N4	113.8
C3-C2-N4	109.7
C2-N4-N5	110.0
N4-N5-C6	109.9
N5-C6-C7	107.0
N5-C6-N21	106.9
C7-C6-N21	113.2
C6-C7-C8	114.5
C7-C8-Br9	107.5
C7-C8-C10	116.8
Br9-C8-C10	109.3
C8-C10-C11	115.7
C10-C11-C12	112.3

C(#C[C@H]1CCNCN1CSc1ccccc1)C1CCCC1

bond	length (Å)
C1#C2	1.209
C2-C3	1.476
C3-C4	1.530
C4-C5	1.523
C5-N6	1.461
N6-C7	1.441
C7-N8	1.470
N8-C9	1.449
C9-S10	1.815
S10-C11	1.773
C11:C12	1.396
C12:C13	1.389
C13:C14	1.392
C14:C15	1.390
C15:C16	1.391
C1-C17	1.458
C17-C18	1.534
C18-C19	1.540
C19-C20	1.550
C20-C21	1.530
N8-C3	1.469
C16:C11	1.393
C21-C17	1.532

angle	value (degrees)
C2-C1-C17	178.5
C1-C2-C3	175.8
C2-C3-C4	111.9
C2-C3-N8	112.8
C4-C3-N8	108.6
C3-C4-C5	110.5
C4-C5-N6	112.1
C5-N6-C7	110.7
N6-C7-N8	113.1
C7-N8-C9	109.6
C7-N8-C3	111.1
C9-N8-C3	113.2
N8-C9-S10	113.9
C9-S10-C11	101.6